## Geometry (calculated, gas phase, Å, at the energy minimum)

### CO[C@@H]1[C@H](Oc2conc2Br)[C@@H]1C(=O)O, C8H8BrNO5

23
C8H8BrNO5
H 0.4920 -0.4374 -1.9361
C 2.9074 0.3828 -0.5392
H -2.7709 0.1480 0.8138
H 3.5126 -0.2647 -1.1644
H 3.4491 1.3084 -0.3401
H 2.6656 -0.1184 0.3964
C -1.2177 0.3437 -1.7322
C 0.0178 0.9880 0.4917
O -2.9188 -1.7017 1.7273
H -1.1880 2.2913 -0.8275
N -2.0597 -2.7230 2.1072
C -0.6008 1.3860 -0.8430
C -2.2101 -0.6911 1.1835
H 1.2666 2.5428 -0.4874
Br 0.6418 -3.3319 2.0977
H -0.2185 1.5910 1.3597
O 1.7180 0.6647 -1.2766
C -0.8671 -2.3018 1.7875
O -2.3914 0.3838 -1.9875
C 0.8777 1.5374 -0.5987
O 0.2150 -0.3629 0.7685
C -0.8934 -1.0125 1.1970
O -0.4272 -0.6224 -2.1978

Rotational constants (GHz): 0.664, 0.329, 0.253

### CO[C@@H]1[C@H](Oc2ncc([Si](C)(C)C)[nH]2)O[C@@H]2CCC[C@@H]12, C14H24N2O3Si

44
C14H24N2O3Si
H -5.3730 -1.9222 -0.3011
H -5.6856 -0.5552 -1.3733
H 0.6423 -0.2332 4.0260
C 4.4901 0.7339 1.7656
H -4.1923 -1.7148 -4.4307
H 4.8338 -0.2971 1.7689
C -3.5390 -1.1208 -3.7894
C 3.0925 0.9068 1.2053
H 5.9312 1.0357 0.1239
H -0.5856 -0.7012 -1.9416
C 0.9193 1.6753 0.8933
H 4.6653 3.5451 -0.1211
C 4.3222 2.5200 -0.0035
H 0.0304 2.1393 1.3115
H -6.0251 -2.1993 -1.9143
C -3.0270 -3.5046 -1.9716
H -2.5291 -1.1913 -4.1977
N -1.1634 -0.3864 -1.1845
H -0.6086 -0.0019 2.7699
H 6.0215 2.2618 1.3675
C -5.3317 -1.5858 -1.3376
H -3.0631 -3.8960 -0.9546
H -1.9996 -3.5996 -2.3270
H 1.7928 1.3492 2.8600
C 3.0904 2.3716 0.8575
O 1.7820 2.6477 0.3636
C 5.3311 1.6396 0.8013
H -3.8531 -0.0790 -3.8572
O 0.5188 0.8468 -0.2006
H 4.1331 2.1006 -0.9913
C 1.7595 0.8176 1.8989
O 1.2938 -0.4863 2.0754
H 0.0041 -1.6285 3.1297
C 0.2718 -0.5785 3.0563
C -2.5149 -0.6682 -0.9644
H 3.0071 0.3475 0.2677
C -2.7936 0.0212 0.1877
H 3.2397 2.9559 1.7763
C -0.7473 0.4230 -0.1874
Si -3.6051 -1.7290 -2.0240
H -3.7368 0.0698 0.7046
H -3.6539 -4.1380 -2.6015
N -1.6896 0.6998 0.6749
H 4.5446 1.1088 2.7887

Rotational constants (GHz): 0.741, 0.130, 0.125

### CO[C@@H]1[C@H](P(C)C)C[C@@]2(N(C)C)NC[C@@H]12, C11H23N2OP

38
C11H23N2OP
H 3.2525 0.1545 0.4583
H -2.6780 -1.1157 1.2810
C 0.5430 -2.4821 -2.2358
O 0.0053 -1.7776 -1.1396
H -2.8534 -2.8413 1.6355
H 1.1811 -3.3021 -1.8946
H 0.0899 -1.2936 3.9871
C -0.6099 3.3018 -0.3985
N 1.7629 1.7169 0.5332
H -1.3180 0.2725 0.1379
H -0.2926 -2.8885 -2.7987
H -1.0810 2.4712 -2.8612
N 0.0524 2.2351 -1.1364
H -1.4718 -2.1074 4.0536
H -0.8404 4.1183 -1.0811
H -2.2087 -2.3291 0.0687
C 2.6718 0.7991 -0.2039
H -1.5473 2.9710 0.0693
H 1.1595 -0.5568 1.7011
H -0.3947 0.8557 -2.6509
C -2.2328 -2.1000 1.1317
H 1.8237 -1.9104 -0.1734
H -1.3602 -0.4774 3.3685
C -0.8568 1.6929 -2.1330
H -0.6278 1.0822 1.5624
H -1.8070 1.3458 -1.7045
C -0.3953 0.4921 0.6771
H 3.3485 1.3022 -0.8935
H 1.1291 -1.8328 -2.8927
C 1.0077 -1.1929 -0.3169
C 0.5882 1.2265 -0.2425
H 1.9559 2.6854 0.3122
C -0.8512 -1.4384 3.4577
C 0.3481 -0.8068 1.0090
C 1.4764 0.1329 -0.9032
P -0.5344 -2.2152 1.8201
H 1.5217 0.1289 -1.9886
H 0.0434 3.6835 0.3845

Rotational constants (GHz): 0.712, 0.410, 0.365

### CO[C@@H]1[C@H](P(C)C)C[C@]2(N(C)C)NC[C@@H]12, C11H23N2OP

38
C11H23N2OP
N 1.7696 0.2047 2.1570
H -2.8252 -1.0752 -2.4590
C 2.6883 1.1392 -0.5983
H 2.6496 -2.1350 -0.0456
C -0.8059 -0.6592 -0.4035
H 3.6062 -1.2042 -1.1999
H 3.2208 1.0456 -1.5446
C 0.1730 0.9063 1.0349
O -1.8675 1.5493 -0.2031
H -4.3675 -1.2514 -1.6019
H -0.2904 -1.6690 1.5041
H -0.5460 0.5146 1.7604
H 3.4229 1.4398 0.1634
H -1.2144 3.1725 0.9097
H -0.0528 1.2889 -1.1141
C -2.2756 -3.0071 -0.4022
N 2.0523 -0.1355 -0.3135
C 3.0841 -1.1594 -0.2450
H 2.7815 0.1471 2.1850
H 0.8295 2.0437 2.8523
C 0.2024 -1.3709 0.5770
H 3.8350 -0.9531 0.5333
H 0.6324 -2.2535 0.1100
C -1.7242 2.9398 -0.0301
H -2.7222 3.3679 -0.0101
H -1.7800 -3.1539 -1.3645
H -1.6843 -3.4827 0.3786
P -2.5320 -1.2216 -0.0242
C 1.1658 -0.2183 0.8525
H -3.5398 0.3134 -1.6095
C -0.6147 0.9027 -0.2589
H -3.2475 -3.4995 -0.4308
H -1.1573 3.3838 -0.8552
H -0.5644 -0.9471 -1.4283
C 1.2252 1.5921 1.9453
C -3.3933 -0.7629 -1.5803
H 1.9162 2.2786 1.4630
H 1.9504 1.9296 -0.7039

Rotational constants (GHz): 0.772, 0.415, 0.329

### CO[C@@H]1[C@@H]([P@@](CN)[C@H](O)OC)[C@@H]1S(=O)(=O)Nc1ccncn1, C11H19N4O5PS

41
C11H19N4O5PS
C 1.9310 3.7982 2.4308
H -0.1112 -3.8865 0.1826
H -2.6654 -4.4578 -1.1349
C 1.9083 2.4189 2.4210
S 1.9898 -0.7728 1.6307
H -0.5629 2.2982 -1.5202
H 3.9848 0.1580 1.1803
C -0.5330 2.1175 -0.4435
C 1.4119 -0.9259 -0.0271
O -3.3228 -2.4395 -2.2055
H -1.6490 -3.1725 0.6609
H -2.9310 -1.4023 -0.5493
C 2.9432 1.8021 1.7191
C 3.8224 3.8249 1.2146
O 0.6320 1.3922 -0.0861
N 3.9078 2.4961 1.1232
H -1.7687 -5.4979 -0.2518
O -2.3643 -0.3101 -2.1944
H -0.6533 -0.7719 0.6677
O 0.9206 -0.3562 2.4735
C -1.0869 -3.5727 -0.1928
C -3.5769 0.4310 -2.1815
H -3.8937 0.6288 -1.1538
C 0.7097 0.1790 -0.7409
O 2.7189 -1.9697 1.8822
H 1.1603 4.3517 2.9510
H 4.6110 4.3832 0.7285
H -1.4327 1.5721 -0.1523
C -0.0958 -0.9835 -0.2401
N -1.7202 -4.6989 -0.8684
H 1.1406 1.8499 2.9159
H -4.3693 -0.1040 -2.7030
P -0.7444 -2.2202 -1.4040
N 2.8801 4.5291 1.8273
C -2.4723 -1.5365 -1.5369
H -2.9076 -2.6602 -3.0464
H -3.3748 1.3707 -2.6861
H 2.0504 -1.5883 -0.5949
H 0.8787 0.2428 -1.8118
N 3.1177 0.4190 1.6298
H -0.4832 3.0639 0.0866

Rotational constants (GHz): 0.444, 0.141, 0.116

### CO[C@@H]1[C@@H]([P@](CN)[C@@H](O)OC)[C@@H]1S(=O)(=O)Nc1ccncn1, C11H19N4O5PS

41
C11H19N4O5PS
C -3.0801 -1.1124 1.5020
N 2.3813 1.6131 4.9897
H -3.0190 0.9670 -3.6883
N -2.6300 -1.0483 -3.4055
O -1.6988 -0.8232 1.6401
C 2.7043 0.5278 2.8768
H 3.2618 0.4144 1.9624
O 1.2192 1.0857 -2.4939
C 2.4018 0.4479 -2.9694
H -0.1510 1.9994 -4.3732
O -0.1285 1.0373 -4.4008
C 3.0382 1.4693 3.8325
H -3.3013 -1.4638 0.4918
H -1.1418 -1.1767 -0.8983
H 0.8226 0.8565 6.0970
C 1.3666 0.7736 5.1656
H 0.2479 -1.6718 2.6768
H 0.6681 1.0611 0.1932
N 1.1282 -1.2936 2.3410
H -2.3552 -1.7145 -2.6966
C 0.0594 0.5838 -3.0805
H -1.6909 1.1760 1.0314
C 0.1061 0.1436 0.2910
C -2.7611 0.2963 -2.8690
H -1.9332 -1.0729 -4.1374
H 2.3931 -0.6106 -2.7038
C -1.0457 -0.1212 -0.6619
H 2.4941 0.5615 -4.0491
C -1.3001 0.1923 0.7877
H 3.2372 0.9308 -2.4736
H -3.3130 -1.8926 2.2189
P -1.3439 1.1054 -1.9727
O 0.5231 -2.4310 0.2672
O 2.4584 -0.8785 0.2742
C 1.6047 -0.2768 3.1750
N 0.9330 -0.1600 4.3192
H -3.6051 0.3263 -2.1763
H 3.8751 2.1357 3.6699
H 0.1169 -0.5065 -3.1638
H -3.6836 -0.2275 1.7159
S 1.1412 -1.2229 0.6948

Rotational constants (GHz): 0.409, 0.151, 0.132